## Enthalpies of homolysis (calculated, isolated molecules, 298.15 K, ±0.5 kcal/mol)

### COc1ccc(Cl)[nH]1

bond: radicals formed | enthalpy of homolysis (kcal/mol)
- C-O: [CH3] + [O]c1ccc(Cl)[nH]1 | 45.6
- N-H: COC1=CC=C(Cl)[N]1 + [H] | 76.2
- C-H: [CH2]Oc1ccc(Cl)[nH]1 + [H] | 98.6
- C-Cl: COc1cc[c][nH]1 + [Cl] | 101.8
- C-O: C[O] + Clc1cc[c][nH]1 | 107.1
- C-H: COc1[c]cc(Cl)[nH]1 + [H] | 120.3
- C-H: COc1c[c]c(Cl)[nH]1 + [H] | 120.5

### COc1ccc(N(C)C)[nH]1

- C-O: [CH3] + CN(C)c1ccc([O])[nH]1 | 40.2
- C-N: C[N]c1ccc(OC)[nH]1 + [CH3] | 57.2
- N-H: COC1=CC=C(N(C)C)[N]1 + [H] | 66.5
- C-H: [CH2]N(C)c1ccc(OC)[nH]1 + [H] | 91.4
- C-H: [CH2]Oc1ccc(N(C)C)[nH]1 + [H] | 98.1
- C-N: COc1cc[c][nH]1 + C[N]C | 100.9
- C-O: C[O] + CN(C)c1cc[c][nH]1 | 106.1
- C-H: COc1c[c]c(N(C)C)[nH]1 + [H] | 119.0
- C-H: COc1[c]cc(N(C)C)[nH]1 + [H] | 119.3